Relaxed molecules: calculated positions (Å); atoms in the order of the SMILES, hydrogens last

Positions:
C1 0.392 1.986 3.079
C2 -0.240 1.754 1.784
C3 -0.761 1.541 0.716
C4 -1.355 1.257 -0.579
C5 -1.425 2.488 -1.529
C6 -0.083 2.048 -2.155
C7 -0.334 0.649 -1.597
O8 0.828 0.024 -1.121
C9 0.697 -1.198 -0.533
C10 1.880 -1.769 -0.061
C11 1.851 -3.011 0.552
C12 0.648 -3.697 0.704
C13 -0.523 -3.123 0.234
C14 -0.510 -1.873 -0.385
H15 -0.358 2.130 3.854
H16 1.011 1.136 3.357
H17 1.023 2.872 3.049
H18 -2.282 0.700 -0.455
H19 -2.255 2.394 -2.225
H20 -1.458 3.460 -1.048
H21 0.758 2.498 -1.632
H22 0.050 2.147 -3.228
H23 -0.854 0.004 -2.311
H24 2.804 -1.222 -0.186
H25 2.772 -3.446 0.913
H26 0.628 -4.665 1.182
H27 -1.465 -3.642 0.348
H28 -1.436 -1.441 -0.734

Bonds of each atom but hydrogen, with their lengths:
C1: C2 1.460, H15 1.088, H16 1.088, H17 1.088
C2: C1 1.460, C3 1.207
C3: C2 1.207, C4 1.453
C4: C3 1.453, C5 1.557, C7 1.565, H18 1.089
C5: C4 1.557, C6 1.545, H19 1.087, H20 1.085
C6: C5 1.545, C7 1.527, H21 1.088, H22 1.086
C7: C4 1.565, C6 1.527, O8 1.403, H23 1.094
O8: C7 1.403, C9 1.362
C9: O8 1.362, C10 1.396, C14 1.391
C10: C9 1.396, C11 1.385, H24 1.081
C11: C10 1.385, C12 1.393, H25 1.081
C12: C11 1.393, C13 1.386, H26 1.080
C13: C12 1.386, C14 1.395, H27 1.082
C14: C9 1.391, C13 1.395, H28 1.080

Triple bond: C2#C3
Aromatic bonds: C9:C10, C9:C14, C10:C11, C11:C12, C12:C13, C13:C14

SMILES: CC#C[C@H]1CC[C@H]1Oc1ccccc1

---

Positions:
C1 -1.514 -1.991 2.193
C2 -2.075 -0.905 1.270
C3 -1.846 -1.257 -0.168
C4 -1.182 -0.493 -1.034
C5 -0.576 0.837 -0.682
C6 0.911 0.840 -0.979
C7 1.773 -0.030 -0.316
C8 3.127 0.002 -0.614
N9 3.675 0.828 -1.513
C10 2.843 1.658 -2.143
C11 1.471 1.701 -1.913
C12 -0.829 1.206 0.754
C13 -1.495 0.434 1.612
H14 -0.435 -2.076 2.062
H15 -1.962 -2.960 1.969
H16 -1.715 -1.755 3.237
H17 -3.157 -0.863 1.445
H18 -2.247 -2.208 -0.503
H19 -1.045 -0.830 -2.054
H20 -1.024 1.605 -1.324
H21 1.392 -0.723 0.423
H22 3.812 -0.668 -0.110
H23 3.293 2.323 -2.869
H24 0.853 2.400 -2.461
H25 -0.422 2.154 1.085
H26 -1.623 0.771 2.634

Bonds of each atom but hydrogen, with their lengths:
C1: C2 1.532, H14 1.090, H15 1.091, H16 1.089
C2: C1 1.532, C3 1.498, C13 1.499, H17 1.097
C3: C2 1.498, C4 1.332, H18 1.085
C4: C3 1.332, C5 1.503, H19 1.083
C5: C4 1.503, C6 1.516, C12 1.504, H20 1.097
C6: C5 1.516, C7 1.393, C11 1.388
C7: C6 1.393, C8 1.387, H21 1.082
C8: C7 1.387, N9 1.338, H22 1.083
N9: C8 1.338, C10 1.333
C10: N9 1.333, C11 1.392, H23 1.082
C11: C6 1.388, C10 1.392, H24 1.082
C12: C5 1.504, C13 1.333, H25 1.083
C13: C2 1.499, C12 1.333, H26 1.084

Double bonds: C3=C4, C12=C13
Aromatic bonds: C6:C7, C6:C11, C7:C8, C8:N9, N9:C10, C10:C11

SMILES: C[C@@H]1C=C[C@H](c2ccncc2)C=C1

---

Positions:
C1 3.359 0.252 -1.903
C2 2.112 0.646 -1.607
C3 1.322 -0.056 -0.617
C4 0.056 0.235 -0.234
C5 -0.569 -0.601 0.801
O6 -1.681 -0.458 1.251
S7 0.392 -2.017 1.521
C8 -0.780 -2.677 2.663
O9 0.621 -2.991 0.490
O10 1.503 -1.488 2.262
C11 -0.770 1.372 -0.792
C12 -1.099 2.415 0.276
C13 -2.035 0.871 -1.493
H14 3.805 -0.600 -1.410
H15 3.952 0.773 -2.640
H16 1.692 1.502 -2.114
H17 1.831 -0.894 -0.159
H18 -0.257 -3.517 3.115
H19 -1.028 -1.927 3.405
H20 -1.661 -3.012 2.127
H21 -0.158 1.863 -1.546
H22 -1.612 3.262 -0.181
H23 -1.748 1.999 1.044
H24 -0.191 2.785 0.753
H25 -1.793 0.135 -2.258
H26 -2.723 0.419 -0.782
H27 -2.542 1.707 -1.974

Bonds of each atom but hydrogen, with their lengths:
C1: C2 1.341, H14 1.081, H15 1.080
C2: C1 1.341, C3 1.448, H16 1.080
C3: C2 1.448, C4 1.354, H17 1.082
C4: C3 1.354, C5 1.470, C11 1.512
C5: C4 1.470, O6 1.208, S7 1.857
O6: C5 1.208
S7: C5 1.857, C8 1.764, O9 1.437, O10 1.436
C8: S7 1.764, H18 1.088, H19 1.084, H20 1.084
O9: S7 1.437
O10: S7 1.436
C11: C4 1.512, C12 1.529, C13 1.531, H21 1.088
C12: C11 1.529, H22 1.091, H23 1.088, H24 1.090
C13: C11 1.531, H25 1.089, H26 1.088, H27 1.090

Double bonds: C1=C2, C3=C4, C5=O6, S7=O9, S7=O10

SMILES: C=C/C=C(/C(=O)S(C)(=O)=O)C(C)C

---

Positions:
C1 2.515 -1.222 -0.910
C2 1.060 -1.156 -0.525
O3 0.558 -1.949 0.254
N4 0.330 -0.178 -1.129
C5 -1.038 0.049 -0.743
N6 -1.173 0.784 0.501
C7 -1.589 0.098 1.709
C8 -0.766 2.070 0.498
O9 -0.315 2.637 -0.484
H10 3.113 -1.260 -0.003
H11 2.831 -0.382 -1.524
H12 2.683 -2.147 -1.458
H13 0.807 0.593 -1.564
H14 -1.515 0.620 -1.536
H15 -1.526 -0.912 -0.621
H16 -1.603 0.813 2.529
H17 -0.903 -0.713 1.943
H18 -2.594 -0.308 1.592
H19 -0.879 2.568 1.471

Bonds of each atom but hydrogen, with their lengths:
C1: C2 1.507, H10 1.087, H11 1.087, H12 1.088
C2: C1 1.507, O3 1.220, N4 1.362
O3: C2 1.220
N4: C2 1.362, C5 1.439, H13 1.006
C5: N4 1.439, N6 1.451, H14 1.087, H15 1.085
N6: C5 1.451, C7 1.450, C8 1.349
C7: N6 1.450, H16 1.088, H17 1.088, H18 1.090
C8: N6 1.349, O9 1.220, H19 1.099
O9: C8 1.220

Double bonds: C2=O3, C8=O9

SMILES: CC(=O)NCN(C)C=O